Geometry and vibrations, computed (gas phase, Å, at the energy minimum)

C#C/C=C(\C1CC1)[Si](C)(C)C, C10H16Si

27
C10H16Si
C 3.1795 1.8407 2.0239
C 2.0985 1.5914 1.5445
C 0.8005 1.3752 0.9905
C 0.4392 0.3469 0.1944
C 1.3879 -0.7390 -0.1909
C 1.1424 -2.1581 0.2669
C 2.3207 -1.3864 0.7902
Si -1.2830 0.2975 -0.5530
C -2.1991 1.8725 -0.1425
C -1.0941 0.1245 -2.4041
C -2.2467 -1.1648 0.1013
H 4.1359 2.0446 2.4370
H 0.0721 2.1404 1.2336
H 1.7596 -0.6550 -1.2057
H 1.3159 -2.9580 -0.4371
H 0.3224 -2.3192 0.9509
H 3.3066 -1.6565 0.4437
H 2.2755 -1.0472 1.8128
H -2.3553 1.9812 0.9317
H -1.6663 2.7546 -0.4994
H -3.1819 1.8632 -0.6171
H -2.0687 0.0698 -2.8916
H -0.5461 -0.7851 -2.6546
H -0.5524 0.9708 -2.8281
H -2.2896 -1.1586 1.1911
H -3.2716 -1.1372 -0.2738
H -1.8019 -2.1082 -0.2145

Frequencies (harmonic, cm-1): 27, 59, 91, 112, 132, 161, 172, 181, 184, 193, 206, 213, 236, 256, 310, 383, 426, 449, 584, 627, 636, 638, 678, 699, 701, 726, 765, 768, 800, 821, 853, 860, 864, 883, 905, 946, 981, 1055, 1071, 1084, 1126, 1137, 1203, 1227, 1285, 1286, 1293, 1334, 1414, 1458, 1462, 1463, 1470, 1471, 1474, 1480, 1514, 1619, 2148, 3026, 3027, 3028, 3107, 3108, 3110, 3113, 3115, 3120, 3135, 3143, 3154, 3155, 3231, 3249, 3461
Zero-point energy: 141.4 kcal/mol
Entropy at 298.15 K (vibrations below 60 cm^-1 counted as 60): 500.7 J/(mol K)
Rotational constants (GHz): 1.291, 0.679, 0.529

C#C/C=C(/Oc1ccccc1)C1CC1, C13H12O

26
C13H12O
C 1.5356 3.6850 2.2548
C 1.4099 2.5209 1.9563
C 1.2551 1.1444 1.6379
C 1.0980 0.6964 0.3830
O 1.0086 -0.6667 0.1744
C -0.2319 -1.2568 0.2555
C -1.3958 -0.5633 0.5631
C -2.6027 -1.2574 0.6091
C -2.6509 -2.6215 0.3557
C -1.4740 -3.3006 0.0497
C -0.2643 -2.6242 -0.0028
C 1.0883 1.5217 -0.8302
C 0.3377 1.0613 -2.0585
C 1.8306 1.0307 -2.0543
H 1.6524 4.7073 2.5156
H 1.2601 0.4272 2.4472
H -1.3641 0.4969 0.7649
H -3.5089 -0.7184 0.8468
H -3.5914 -3.1508 0.3949
H -1.4970 -4.3626 -0.1495
H 0.6585 -3.1341 -0.2391
H 1.1167 2.5839 -0.6405
H -0.1601 1.8265 -2.6335
H -0.1808 0.1170 -1.9995
H 2.3661 1.7726 -2.6255
H 2.3044 0.0647 -1.9755

Frequencies (harmonic, cm-1): 22, 47, 71, 76, 116, 186, 194, 240, 259, 322, 383, 418, 454, 491, 515, 546, 601, 610, 632, 661, 684, 702, 749, 763, 791, 832, 837, 838, 866, 906, 913, 953, 980, 998, 1016, 1044, 1048, 1057, 1080, 1088, 1101, 1134, 1170, 1188, 1208, 1217, 1231, 1261, 1322, 1325, 1355, 1432, 1470, 1492, 1509, 1528, 1640, 1647, 1684, 2157, 3154, 3157, 3185, 3189, 3192, 3199, 3205, 3211, 3215, 3243, 3256, 3462
Zero-point energy: 131.1 kcal/mol
Entropy at 298.15 K (vibrations below 60 cm^-1 counted as 60): 470.6 J/(mol K)
Rotational constants (GHz): 1.195, 0.443, 0.381

C#C/C=C(\Oc1ccccc1)C1CC1, C13H12O

26
C13H12O
C -1.5354 -2.6178 -1.9040
C -0.9125 -2.4767 -0.8787
C -0.1693 -2.3288 0.3211
C -0.1014 -1.1829 1.0183
O -0.7998 -0.0622 0.6365
C -0.4426 0.5931 -0.5212
C -1.3756 1.4964 -1.0170
C -1.0714 2.2372 -2.1502
C 0.1554 2.0789 -2.7887
C 1.0770 1.1731 -2.2796
C 0.7876 0.4243 -1.1425
C 0.6528 -1.0213 2.2686
C 1.3430 0.2958 2.5436
C 0.1334 -0.0864 3.3342
H -2.0893 -2.7323 -2.8021
H 0.3769 -3.1841 0.6935
H -2.3238 1.6008 -0.5102
H -1.7975 2.9383 -2.5371
H 0.3881 2.6546 -3.6724
H 2.0333 1.0424 -2.7661
H 1.5032 -0.2848 -0.7529
H 1.1518 -1.9168 2.6075
H 1.2260 1.0715 1.8020
H 2.3084 0.2508 3.0231
H -0.7852 0.4346 3.1160
H 0.2669 -0.3976 4.3585

Frequencies (harmonic, cm-1): 19, 39, 71, 98, 117, 168, 189, 241, 276, 330, 408, 417, 425, 473, 497, 521, 607, 619, 635, 658, 693, 702, 760, 792, 805, 827, 835, 836, 880, 905, 918, 946, 978, 997, 1018, 1036, 1044, 1056, 1078, 1088, 1099, 1126, 1170, 1186, 1202, 1208, 1226, 1255, 1323, 1350, 1365, 1407, 1467, 1492, 1508, 1528, 1641, 1648, 1689, 2159, 3151, 3157, 3184, 3187, 3192, 3192, 3205, 3210, 3214, 3241, 3256, 3463
Zero-point energy: 131.1 kcal/mol
Entropy at 298.15 K (vibrations below 60 cm^-1 counted as 60): 468.4 J/(mol K)
Rotational constants (GHz): 0.985, 0.567, 0.433